# Bond strengths (calculated, isolated molecules, 298.15 K, ±0.4 kcal/mol)

## CCNOC(C)=O

| bond | radicals formed | bond dissociation enthalpy (kcal/mol) |
| --- | --- | --- |
| C-H | [CH2]CNOC(C)=O + [H] (hydrogen atom) | 102.2 |
| C-H | [CH2]C(=O)ONCC + [H] (hydrogen atom) | 98.6 |
| C-H | C[CH]NOC(C)=O + [H] (hydrogen atom) | 95.0 |
| C-C | CCNO[C]=O + [CH3] (methyl radical) | 94.4 |
| N-H | CC[N]OC(C)=O + [H] (hydrogen atom) | 87.4 |
| C-C | [CH3] (methyl radical) + [CH2]NOC(C)=O | 86.3 |
| C-N | [CH2]C (ethyl radical) + CC(=O)O[NH] | 75.0 |
| C-O | CCN[O] + C[C]=O (acetyl radical) | 69.0 |
| N-O | CC[NH] + CC([O])=O | 56.8 |

## O=C1C(O)CCC1CO

| bond | radicals formed | bond dissociation enthalpy (kcal/mol) |
| --- | --- | --- |
| O-H | [O]CC1CCC(O)C1=O + [H] (hydrogen atom) | 106.3 |
| O-H | [O]C1CCC(CO)C1=O + [H] (hydrogen atom) | 104.9 |
| C-H | O=C1C(O)[CH]CC1CO + [H] (hydrogen atom) | 99.5 |
| C-H | O=C1C(O)C[CH]C1CO + [H] (hydrogen atom) | 98.0 |
| C-H | O=C1C(O)CCC1[CH]O + [H] (hydrogen atom) | 96.0 |
| C-O | [CH2]C1CCC(O)C1=O + [OH] (hydroxyl radical) | 95.4 |
| C-H | O=C1[C](CO)CCC1O + [H] (hydrogen atom) | 88.3 |
| C-O | O=C1[CH]CCC1CO + [OH] (hydroxyl radical) | 86.0 |
| C-C | O=C1[CH]CCC1O + [CH2]O | 79.1 |
| C-H | O=C1[C](O)CCC1CO + [H] (hydrogen atom) | 77.5 |

## O=C(F)CB(O)O

| bond | radicals formed | bond dissociation enthalpy (kcal/mol) |
| --- | --- | --- |
| B-O | O=C(F)C[B]O + [OH] (hydroxyl radical) | 151.5 |
| C-F | O=[C]CB(O)O + [F] (fluorine atom) | 122.2 |
| O-H | [O]B(O)CC(=O)F + [H] (hydrogen atom) | 117.8 |
| C-B | [CH2]C(=O)F + O[B]O | 104.0 |
| C-C | O=[C]F + [CH2]B(O)O | 96.4 |
| C-H | O=C(F)[CH]B(O)O + [H] (hydrogen atom) | 94.1 |